## Conformers, calculated (gas phase, atoms numbered as in the SMILES, hydrogens last, ±0.004 eV)

### C=C/C=C/C=C\C=C\[N+](=O)[O-]

conformer: shape | ΔE (eV)
- 1: C1-C2-C3-C4 -180°; C3-C4-C5-C6 180°; C5-C6-C7-C8 179°; C7-C8-N9-O10 0° | 0.000
- 2: C1-C2-C3-C4 -28°; C3-C4-C5-C6 -180°; C5-C6-C7-C8 180°; C7-C8-N9-O10 1° | 0.133
- 3: C1-C2-C3-C4 179°; C3-C4-C5-C6 38°; C5-C6-C7-C8 -173°; C7-C8-N9-O10 -2° | 0.143
- 4: C1-C2-C3-C4 -180°; C3-C4-C5-C6 -176°; C5-C6-C7-C8 36°; C7-C8-N9-O10 2° | 0.148
- 5: C1-C2-C3-C4 -31°; C3-C4-C5-C6 -39°; C5-C6-C7-C8 173°; C7-C8-N9-O10 -178° | 0.274

### CO[C@](O)(Cc1ccc(C)cc1)[S@](C)=O

- 1: C1-O2-C3-O4 -37°; O2-C3-O4-H19 93°; O2-C3-C5-C6 -64°; C3-C5-C6-C7 -100°; O2-C3-S13-C14 22°; hydrogen bond O4-H···O15 1.88 Å | 0.000
- 2: C1-O2-C3-O4 -37°; O2-C3-O4-H19 92°; O2-C3-C5-C6 -64°; C3-C5-C6-C7 -101°; O2-C3-S13-C14 23°; hydrogen bond O4-H···O15 1.88 Å | 0.001
- 3: C1-O2-C3-O4 49°; O2-C3-O4-H19 82°; O2-C3-C5-C6 -61°; C3-C5-C6-C7 -100°; O2-C3-S13-C14 24°; hydrogen bond O4-H···O15 1.89 Å | 0.034
- 4: C1-O2-C3-O4 54°; O2-C3-O4-H19 147°; O2-C3-C5-C6 -58°; C3-C5-C6-C7 75°; O2-C3-S13-C14 -47°; hydrogen bond O4-H···O15 1.93 Å | 0.083
- 5: C1-O2-C3-O4 -37°; O2-C3-O4-H19 90°; O2-C3-C5-C6 -170°; C3-C5-C6-C7 -70°; O2-C3-S13-C14 27°; hydrogen bond O4-H···O15 1.93 Å | 0.091

### CO[C@](O)(Cc1ccc(C)cc1)[S@@](C)=O

- 1: C1-O2-C3-O4 56°; O2-C3-O4-H19 76°; O2-C3-C5-C6 -66°; C3-C5-C6-C7 -134°; O2-C3-S13-C14 167°; hydrogen bond O4-H···O15 1.88 Å | 0.000
- 2: C1-O2-C3-O4 -42°; O2-C3-O4-H19 92°; O2-C3-C5-C6 61°; C3-C5-C6-C7 -95°; O2-C3-S13-C14 158°; hydrogen bond O4-H···O15 1.82 Å | 0.012
- 3: C1-O2-C3-O4 -45°; O2-C3-O4-H19 90°; O2-C3-C5-C6 175°; C3-C5-C6-C7 -56°; O2-C3-S13-C14 162°; hydrogen bond O4-H···O15 1.82 Å | 0.057
- 4: C1-O2-C3-O4 -39°; O2-C3-O4-H19 -93°; O2-C3-C5-C6 81°; C3-C5-C6-C7 97°; O2-C3-S13-C14 58° | 0.105
- 5: C1-O2-C3-O4 -177°; O2-C3-O4-H19 -72°; O2-C3-C5-C6 66°; C3-C5-C6-C7 92°; O2-C3-S13-C14 -48° | 0.187

### OB(O)/C=C\C=N/B(O)O

- 1: H11-O1-B2-O3 -1°; O1-B2-O3-H12 179°; O1-B2-C4-C5 -12°; C4-C5-C6-N7 178°; C6-N7-B8-O9 -107° | 0.000
- 2: H11-O1-B2-O3 0°; O1-B2-O3-H12 -175°; O1-B2-C4-C5 -136°; C4-C5-C6-N7 -177°; C6-N7-B8-O9 94° | 0.080
- 3: H11-O1-B2-O3 0°; O1-B2-O3-H12 0°; O1-B2-C4-C5 -2°; C4-C5-C6-N7 -178°; C6-N7-B8-O9 -78° | 0.101

### OB(O)/C=C\C=N\B(O)O

- 1: H11-O1-B2-O3 0°; O1-B2-O3-H12 -180°; O1-B2-C4-C5 177°; C4-C5-C6-N7 3°; C6-N7-B8-O9 -14°; hydrogen bond O3-H···N7 1.70 Å | 0.000
- 2: H11-O1-B2-O3 -1°; O1-B2-O3-H12 0°; O1-B2-C4-C5 -6°; C4-C5-C6-N7 180°; C6-N7-B8-O9 132° | 0.322
- 3: H11-O1-B2-O3 -1°; O1-B2-O3-H12 0°; O1-B2-C4-C5 -1°; C4-C5-C6-N7 -180°; C6-N7-B8-O9 92° | 0.362
- 4: H11-O1-B2-O3 12°; O1-B2-O3-H12 -6°; O1-B2-C4-C5 103°; C4-C5-C6-N7 -8°; C6-N7-B8-O9 -114° | 0.413
- 5: H11-O1-B2-O3 179°; O1-B2-O3-H12 -179°; O1-B2-C4-C5 99°; C4-C5-C6-N7 -3°; C6-N7-B8-O9 90° | 0.509

### C#CC[C@H](N=O)OC(C)=O

- 1: C2-C3-C4-N5 -169°; C3-C4-N5-O6 -128°; C3-C4-O7-C8 -161°; C4-O7-C8-C9 -175° | 0.000
- 2: C2-C3-C4-N5 63°; C3-C4-N5-O6 -128°; C3-C4-O7-C8 -163°; C4-O7-C8-C9 -173° | 0.019
- 3: C2-C3-C4-N5 -66°; C3-C4-N5-O6 -126°; C3-C4-O7-C8 -164°; C4-O7-C8-C9 -173° | 0.038
- 4: C2-C3-C4-N5 -179°; C3-C4-N5-O6 74°; C3-C4-O7-C8 -170°; C4-O7-C8-C9 -178° | 0.056